# Computed bonds broken and formed (isolated molecules, 298.15 K, bond dissociation enthalpies in kcal/mol, ±0.5 kcal/mol)

Cc1ccc(CCCCl)cc1 + hydrogen bromide, Br → Cc1ccc(C(Br)CCCl)cc1 + hydrogen, [H][H]
Broken: C-H in Cc1ccc(CCCCl)cc1 88.6, Br-H in hydrogen bromide, Br 87.2
Formed: C-Br in Cc1ccc(C(Br)CCCl)cc1 59.6, H-H in hydrogen, [H][H] 104.1
ΔH = 175.8 - 163.7 = 12.1 kcal/mol

NCCC=CC(=O)CC=O + hydrogen bromide, Br → O=CCC(=O)Br + C=CCCN
Broken: C-C in NCCC=CC(=O)CC=O 98.2, Br-H in hydrogen bromide, Br 87.2
Formed: C-Br in O=CCC(=O)Br 68.2, C-H in C=CCCN 111.1
ΔH = 185.4 - 179.3 = 6.1 kcal/mol

CC(=O)SCC(=O)O + methane, C → acetone, CC(C)=O + O=C(O)CS
Broken: C-S in CC(=O)SCC(=O)O 76.1, C-H in methane, C 104.7
Formed: C-C in acetone, CC(C)=O 84.2, S-H in O=C(O)CS 87.8
ΔH = 180.8 - 172.0 = 8.8 kcal/mol